**Reaction enthalpies from bond strengths, computed (gas phase, 298.15 K, bond dissociation enthalpies in kJ/mol, machine-learned potential, ±3 kJ/mol)**

C=C(C)C=CN(C)Cc1ccc([N+](=O)[O-])cc1 + [H][H] -> CNCc1ccc([N+](=O)[O-])cc1 + C=CC(=C)C
Broken: N-C in C=C(C)C=CN(C)Cc1ccc([N+](=O)[O-])cc1 402.5, H-H in [H][H] 435.4
Formed: N-H in CNCc1ccc([N+](=O)[O-])cc1 395.9, C-H in C=CC(=C)C 465.5
ΔH = 837.9 - 861.4 = -23.5 kJ/mol